Computed bond dissociation enthalpy by substituent (isolated molecules, 298.15 K, ±2 kJ/mol)

| substituent | molecule | product | bond dissociation enthalpy (kJ/mol) |
| --- | --- | --- | --- |
| methylsulfinyl | CS(=O)CCO | CS(=O)C[CH]O + [H] | 382.7 |
| dimethoxyphosphoryloxy | COP(=O)(OC)OCCO | COP(=O)(OC)OC[CH]O + [H] | 383.3 |
| bromo | OCCBr | O[CH]CBr + [H] | 384.8 |
| aminomethyl | NCCCO | NCC[CH]O + [H] | 388.9 |
| hydroxymethyl | OCCCO | O[CH]CCO + [H] | 391.1 |
| methoxymethyl | COCCCO | COCC[CH]O + [H] | 391.2 |
| trimethylsilyl | C[Si](C)(C)CCO | C[Si](C)(C)C[CH]O + [H] | 391.3 |
| silyl | OCC[SiH3] | O[CH]C[SiH3] + [H] | 392.2 |
| mercapto | OCCS | O[CH]CS + [H] | 393.9 |
| chloro | OCCCl | O[CH]CCl + [H] | 394.6 |
| acetyl | CC(=O)CCO | CC(=O)C[CH]O + [H] | 396.0 |
| H | CCO | C[CH]O + [H] | 396.2 |
| methylperoxy | COOCCO | COOC[CH]O + [H] | 396.3 |
| diazomethyl | [N-]=[N+]=CCCO | [N-]=[N+]=CC[CH]O + [H] | 396.8 |
| ethyl | CCCCO | CCC[CH]O + [H] | 397.2 |
| methyl | CCCO | CC[CH]O + [H] | 397.7 |
| methoxy | COCCO | COC[CH]O + [H] | 397.9 |
| carboxy | O=C(O)CCO | O=C(O)C[CH]O + [H] | 397.9 |
| 4-aminophenyl | Nc1ccc(CCO)cc1 | Nc1ccc(C[CH]O)cc1 + [H] | 398.2 |
| nitrosooxy | O=NOCCO | O=NOC[CH]O + [H] | 398.8 |
| 4-methylphenyl | Cc1ccc(CCO)cc1 | Cc1ccc(C[CH]O)cc1 + [H] | 398.9 |
| phenyl | OCCc1ccccc1 | O[CH]Cc1ccccc1 + [H] | 399.0 |
| 4-nitrophenyl | O=[N+]([O-])c1ccc(CCO)cc1 | O=[N+]([O-])c1ccc(C[CH]O)cc1 + [H] | 399.4 |
| 4-(trifluoromethyl)phenyl | OCCc1ccc(C(F)(F)F)cc1 | O[CH]Cc1ccc(C(F)(F)F)cc1 + [H] | 399.6 |
| 2-furyl | OCCc1ccco1 | O[CH]Cc1ccco1 + [H] | 399.7 |
| phenoxy | OCCOc1ccccc1 | O[CH]COc1ccccc1 + [H] | 400.5 |
| ethynyl | C#CCCO | C#CC[CH]O + [H] | 400.9 |
| 4-pyridyl | OCCc1ccncc1 | O[CH]Cc1ccncc1 + [H] | 401.0 |
| trifluoromethoxy | OCCOC(F)(F)F | O[CH]COC(F)(F)F + [H] | 402.3 |

| substituent | molecule | product | bond dissociation enthalpy (kJ/mol) |
| --- | --- | --- | --- |
| 2-thienyl | O=C(CO)Cc1cccs1 | O=C([CH]c1cccs1)CO + [H] | 329.0 |
| 2-furyl | O=C(CO)Cc1ccco1 | O=C([CH]c1ccco1)CO + [H] | 334.6 |
| 4-aminophenyl | Nc1ccc(CC(=O)CO)cc1 | Nc1ccc([CH]C(=O)CO)cc1 + [H] | 336.1 |
| acetamido | CC(=O)NCC(=O)CO | CC(=O)N[CH]C(=O)CO + [H] | 337.5 |
| hydroxy | O=C(CO)CO | O=C([CH]O)CO + [H] | 338.1 |
| 4-methoxyphenyl | COc1ccc(CC(=O)CO)cc1 | COc1ccc([CH]C(=O)CO)cc1 + [H] | 341.0 |
| 4-methylphenyl | Cc1ccc(CC(=O)CO)cc1 | Cc1ccc([CH]C(=O)CO)cc1 + [H] | 345.2 |
| phenyl | O=C(CO)Cc1ccccc1 | O=C([CH]c1ccccc1)CO + [H] | 347.0 |
| 4-(trifluoromethyl)phenyl | O=C(CO)Cc1ccc(C(F)(F)F)cc1 | O=C([CH]c1ccc(C(F)(F)F)cc1)CO + [H] | 350.1 |
| methoxy | COCC(=O)CO | CO[CH]C(=O)CO + [H] | 351.1 |
| 4-pyridyl | O=C(CO)Cc1ccncc1 | O=C([CH]c1ccncc1)CO + [H] | 354.7 |
| formyl | O=CCC(=O)CO | O=C[CH]C(=O)CO + [H] | 376.6 |
| bromo | O=C(CO)CBr | O=C([CH]Br)CO + [H] | 378.5 |
| methyl | CCC(=O)CO | C[CH]C(=O)CO + [H] | 381.2 |
| fluoro | O=C(CO)CF | O=C([CH]F)CO + [H] | 381.5 |
| acetyl | CC(=O)CC(=O)CO | CC(=O)[CH]C(=O)CO + [H] | 383.3 |
| isopropyl | CC(C)CC(=O)CO | CC(C)[CH]C(=O)CO + [H] | 385.1 |
| propargyl | C#CCCC(=O)CO | C#CC[CH]C(=O)CO + [H] | 388.9 |
| chloromethyl | O=C(CO)CCCl | O=C([CH]CCl)CO + [H] | 389.7 |
| fluoromethyl | O=C(CO)CCF | O=C([CH]CF)CO + [H] | 390.7 |
| aminomethyl | NCCC(=O)CO | NC[CH]C(=O)CO + [H] | 391.2 |
| silyl | O=C(CO)C[SiH3] | O=C([CH][SiH3])CO + [H] | 396.2 |
| hydroxymethyl | O=C(CO)CCO | O=C([CH]CO)CO + [H] | 396.4 |
| methylsulfinyl | CS(=O)CC(=O)CO | CS(=O)[CH]C(=O)CO + [H] | 402.5 |
| H | CC(=O)CO | [CH2]C(=O)CO + [H] | 403.4 |